Proton affinity by substituent, calculated (isolated molecules, 298.15 K, ±2 kJ/mol):

| substituent | molecule | product | proton affinity (kJ/mol) |
| --- | --- | --- | --- |
| chloro | N=C(C[SiH3])OCCl | [NH2+]=C(C[SiH3])OCCl | 930 |
| cyanomethyl | N#CCCOC(=N)C[SiH3] | N#CCCOC(=[NH2+])C[SiH3] | 931 |
| hydroxy | N=C(C[SiH3])OCO | [NH2+]=C(C[SiH3])OCO | 941 |
| H | COC(=N)C[SiH3] | COC(=[NH2+])C[SiH3] | 944 |
| dihydroxyboryl | N=C(C[SiH3])OCB(O)O | [NH2+]=C(C[SiH3])OCB(O)O | 948 |
| 2-oxopropyl | CC(=O)CCOC(=N)C[SiH3] | CC(=O)CCOC(=[NH2+])C[SiH3] | 987 |